# Conformers (computed, gas phase, atoms numbered as in the SMILES, hydrogens last, from a machine-learned potential, ±0.1 kcal/mol)

## C[C@@H](NO)c1cnc[nH]1

conformer	shape	relative energy (kcal/mol)
1	C1-C2-N3-O4 -176°; C2-N3-O4-H15 124°; C1-C2-C5-C6 6°; hydrogen bond N9-H···O4 2.18 Å	0.00
2	C1-C2-N3-O4 68°; C2-N3-O4-H15 -124°; C1-C2-C5-C6 110°; hydrogen bond N9-H···O4 2.24 Å	0.47
3	C1-C2-N3-O4 -71°; C2-N3-O4-H15 125°; C1-C2-C5-C6 111°	1.13
4	C1-C2-N3-O4 -163°; C2-N3-O4-H15 -116°; C1-C2-C5-C6 105°	1.42
5	C1-C2-N3-O4 50°; C2-N3-O4-H15 116°; C1-C2-C5-C6 14°	1.64

## OCC1CCC1

conformer	shape	relative energy (kcal/mol)
1	H7-O1-C2-C3 -58°; O1-C2-C3-C4 173°	0.00
2	H7-O1-C2-C3 -179°; O1-C2-C3-C4 53°	0.11
3	H7-O1-C2-C3 180°; O1-C2-C3-C4 -69°	0.32
4	H7-O1-C2-C3 -58°; O1-C2-C3-C4 73°	0.44
5	H7-O1-C2-C3 -69°; O1-C2-C3-C4 -49°	1.09

## C1CC[C@@H]2CCN[C@@H]3NCC[C@]23CC1

conformer	shape	relative energy (kcal/mol)
1	C3 on C4 equatorial; N9 on C8 equatorial; C11 on C12 axial; C13 on C12 equatorial	0.00
2	C3 on C4 equatorial; N9 on C8 equatorial; C11 on C12 axial; C13 on C12 equatorial	1.08
3	C3 on C4 equatorial; N9 on C8 equatorial; C11 on C12 axial; C13 on C12 equatorial	3.18
4	differs in other angles	3.45
5	differs in other angles	5.37